**Conformers, calculated (gas phase, atoms numbered as in the SMILES, hydrogens last, ±0.004 eV)**

**CCOc1nnc(Br)s1**

| conformer | shape | relative energy (eV) |
| --- | --- | --- |
| 1 | C1-C2-O3-C4 179°; C2-O3-C4-N5 0° | 0.000 |
| 2 | C1-C2-O3-C4 -80°; C2-O3-C4-N5 -1° | 0.015 |
| 3 | C1-C2-O3-C4 -180°; C2-O3-C4-N5 -180° | 0.162 |
| 4 | C1-C2-O3-C4 -77°; C2-O3-C4-N5 163° | 0.194 |

**CCOc1nnc(C#N)n1C=O**

| conformer | shape | relative energy (eV) |
| --- | --- | --- |
| 1 | C1-C2-O3-C4 -180°; C2-O3-C4-N5 0°; C7-N10-C11-O12 0° | 0.000 |
| 2 | C1-C2-O3-C4 -79°; C2-O3-C4-N5 -2°; C7-N10-C11-O12 0° | 0.006 |
| 3 | C1-C2-O3-C4 180°; C2-O3-C4-N5 0°; C7-N10-C11-O12 -179° | 0.029 |
| 4 | C1-C2-O3-C4 79°; C2-O3-C4-N5 2°; C7-N10-C11-O12 180° | 0.042 |

**CCOc1nnc(C(=O)OC)nc1Cl**

| conformer | shape | relative energy (eV) |
| --- | --- | --- |
| 1 | C1-C2-O3-C4 179°; C2-O3-C4-N5 0°; N6-C7-C8-O9 180°; C7-C8-O10-C11 180° | 0.000 |
| 2 | C1-C2-O3-C4 81°; C2-O3-C4-N5 1°; N6-C7-C8-O9 -180°; C7-C8-O10-C11 180° | 0.018 |
| 3 | C1-C2-O3-C4 -180°; C2-O3-C4-N5 1°; N6-C7-C8-O9 -2°; C7-C8-O10-C11 180° | 0.018 |
| 4 | C1-C2-O3-C4 -81°; C2-O3-C4-N5 -1°; N6-C7-C8-O9 0°; C7-C8-O10-C11 180° | 0.035 |

**CCOc1nnc(C(=O)O[C@H]2CN[C@H](C(N)=O)[C@H]2NC)s1**

| conformer | shape | relative energy (eV) |
| --- | --- | --- |
| 1 | C1-C2-O3-C4 180°; C2-O3-C4-N5 0°; N6-C7-C8-O9 173°; C7-C8-O10-C11 176°; C8-O10-C11-C12 83°; hydrogen bond N13-H···O17 2.19 Å; hydrogen bond N16-H···N19 2.28 Å | 0.000 |
| 2 | C1-C2-O3-C4 -79°; C2-O3-C4-N5 -2°; N6-C7-C8-O9 172°; C7-C8-O10-C11 175°; C8-O10-C11-C12 83°; hydrogen bond N13-H···O17 2.19 Å; hydrogen bond N16-H···N19 2.28 Å | 0.015 |
| 3 | C1-C2-O3-C4 -179°; C2-O3-C4-N5 0°; N6-C7-C8-O9 -176°; C7-C8-O10-C11 179°; C8-O10-C11-C12 89° | 0.065 |
| 4 | C1-C2-O3-C4 80°; C2-O3-C4-N5 1°; N6-C7-C8-O9 2°; C7-C8-O10-C11 -179°; C8-O10-C11-C12 83°; hydrogen bond N13-H···O17 2.19 Å; hydrogen bond N16-H···N19 2.28 Å | 0.090 |
| 5 | C1-C2-O3-C4 80°; C2-O3-C4-N5 2°; N6-C7-C8-O9 -180°; C7-C8-O10-C11 180°; C8-O10-C11-C12 78°; hydrogen bond N13-H···O17 2.16 Å | 0.216 |

**CCOc1nnc(C(=O)O[C@H]2CN[C@H](C(N)=O)[C@@H]2NC)s1**

| conformer | shape | relative energy (eV) |
| --- | --- | --- |
| 1 | C1-C2-O3-C4 79°; C2-O3-C4-N5 1°; N6-C7-C8-O9 -3°; C7-C8-O10-C11 178°; C8-O10-C11-C12 165°; hydrogen bond N19-H···O17 2.08 Å | 0.000 |
| 2 | C1-C2-O3-C4 -80°; C2-O3-C4-N5 -2°; N6-C7-C8-O9 178°; C7-C8-O10-C11 178°; C8-O10-C11-C12 163°; hydrogen bond N19-H···O17 2.26 Å | 0.013 |
| 3 | C1-C2-O3-C4 -80°; C2-O3-C4-N5 -2°; N6-C7-C8-O9 0°; C7-C8-O10-C11 -177°; C8-O10-C11-C12 170°; hydrogen bond N16-H···N19 1.91 Å; hydrogen bond N19-H···O9 2.10 Å | 0.029 |
| 4 | C1-C2-O3-C4 -80°; C2-O3-C4-N5 -2°; N6-C7-C8-O9 -4°; C7-C8-O10-C11 178°; C8-O10-C11-C12 161°; hydrogen bond N19-H···O17 2.26 Å | 0.067 |
| 5 | C1-C2-O3-C4 80°; C2-O3-C4-N5 1°; N6-C7-C8-O9 179°; C7-C8-O10-C11 179°; C8-O10-C11-C12 167° | 0.131 |

**CCOc1nnc(C(=O)O[C@H]2CN[C@@H](C(N)=O)[C@H]2NC)s1**

| conformer | shape | relative energy (eV) |
| --- | --- | --- |
| 1 | C1-C2-O3-C4 180°; C2-O3-C4-N5 1°; N6-C7-C8-O9 170°; C7-C8-O10-C11 178°; C8-O10-C11-C12 76°; hydrogen bond N13-H···O17 2.11 Å; hydrogen bond N16-H···N19 2.20 Å | 0.000 |
| 2 | C1-C2-O3-C4 80°; C2-O3-C4-N5 0°; N6-C7-C8-O9 -3°; C7-C8-O10-C11 177°; C8-O10-C11-C12 150°; hydrogen bond N13-H···O17 2.09 Å; hydrogen bond N16-H···N19 2.23 Å | 0.035 |
| 3 | C1-C2-O3-C4 -80°; C2-O3-C4-N5 -2°; N6-C7-C8-O9 0°; C7-C8-O10-C11 -178°; C8-O10-C11-C12 77°; hydrogen bond N19-H···O17 2.08 Å | 0.062 |
| 4 | C1-C2-O3-C4 -79°; C2-O3-C4-N5 -2°; N6-C7-C8-O9 -169°; C7-C8-O10-C11 -173°; C8-O10-C11-C12 83°; hydrogen bond N19-H···O17 2.04 Å | 0.094 |
| 5 | C1-C2-O3-C4 178°; C2-O3-C4-N5 0°; N6-C7-C8-O9 -6°; C7-C8-O10-C11 178°; C8-O10-C11-C12 158°; hydrogen bond N19-H···O9 2.26 Å | 0.130 |